Bonds broken and formed (calculated, isolated molecules, 298.15 K, bond dissociation enthalpies in kcal/mol, ±0.6 kcal/mol):

OCC=Cc1cccc(CO)c1 + C (methane) → CO (methanol) + CC=Cc1cccc(CO)c1: ΔH 5.0 kcal/mol
  broken: O-C in OCC=Cc1cccc(CO)c1 75.0, C-H in C (methane) 104.7
  formed: O-C in CO (methanol) 91.8, C-H in CC=Cc1cccc(CO)c1 82.9